# Conformers, computed (gas phase, atoms numbered as in the SMILES, hydrogens last, from a machine-learned potential, ±0.4 kJ/mol)

## N#C[C@H]([SiH3])CCN

conformer	shape	relative energy (kJ/mol)
1	C2-C3-C5-C6 64°; C3-C5-C6-N7 62°; C5-C6-N7-H16 80°	0.00
2	C2-C3-C5-C6 -65°; C3-C5-C6-N7 -62°; C5-C6-N7-H16 165°	1.50
3	C2-C3-C5-C6 -172°; C3-C5-C6-N7 57°; C5-C6-N7-H16 70°	5.76
4	C2-C3-C5-C6 -63°; C3-C5-C6-N7 -179°; C5-C6-N7-H16 173°	6.63
5	C2-C3-C5-C6 -64°; C3-C5-C6-N7 180°; C5-C6-N7-H16 -63°	7.67

## N#C[C@H]([SiH3])CCO

conformer	shape	relative energy (kJ/mol)
1	C2-C3-C5-C6 -63°; C3-C5-C6-O7 -61°; C5-C6-O7-H16 173°	0.00
2	C2-C3-C5-C6 62°; C3-C5-C6-O7 64°; C5-C6-O7-H16 -162°	0.87
3	C2-C3-C5-C6 -67°; C3-C5-C6-O7 -60°; C5-C6-O7-H16 -75°	4.09
4	C2-C3-C5-C6 -61°; C3-C5-C6-O7 -178°; C5-C6-O7-H16 -174°	6.30
5	C2-C3-C5-C6 -64°; C3-C5-C6-O7 -177°; C5-C6-O7-H16 -74°	7.06

## N#C[C@H]([SiH3])Cc1ccc(F)cc1

conformer	shape	relative energy (kJ/mol)
1	C2-C3-C5-C6 69°; C3-C5-C6-C7 -78°	0.00
2	C2-C3-C5-C6 -64°; C3-C5-C6-C7 -90°	0.18
3	C2-C3-C5-C6 180°; C3-C5-C6-C7 -104°	1.39

## N#C[C@H]([SiH3])Cc1ccc([N+](=O)[O-])cc1

conformer	shape	relative energy (kJ/mol)
1	C2-C3-C5-C6 -64°; C3-C5-C6-C7 -89°; C8-C9-N10-O11 -178°	0.00
2	C2-C3-C5-C6 68°; C3-C5-C6-C7 -80°; C8-C9-N10-O11 -1°	0.49
3	C2-C3-C5-C6 180°; C3-C5-C6-C7 -104°; C8-C9-N10-O11 -179°	2.44

## N#CCC(C#N)CC#N

conformer	shape	relative energy (kJ/mol)
1	C2-C3-C4-C5 175°; C3-C4-C7-C8 -57°	0.00
2	C2-C3-C4-C5 64°; C3-C4-C7-C8 60°	3.79
3	C2-C3-C4-C5 66°; C3-C4-C7-C8 -54°	7.23
4	C2-C3-C4-C5 64°; C3-C4-C7-C8 174°	11.35
5	C2-C3-C4-C5 168°; C3-C4-C7-C8 71°	13.84

## N#CC[C@H](C#N)CC(F)F

conformer	shape	relative energy (kJ/mol)
1	C2-C3-C4-C5 -177°; C3-C4-C7-C8 -178°; C4-C7-C8-F9 178°	0.00
2	C2-C3-C4-C5 69°; C3-C4-C7-C8 -69°; C4-C7-C8-F9 67°	2.15
3	C2-C3-C4-C5 -64°; C3-C4-C7-C8 -177°; C4-C7-C8-F9 177°	4.47
4	C2-C3-C4-C5 -176°; C3-C4-C7-C8 -165°; C4-C7-C8-F9 58°	4.75
5	C2-C3-C4-C5 -60°; C3-C4-C7-C8 -65°; C4-C7-C8-F9 73°	6.90